# Bond dissociation enthalpy by substituent (calculated, isolated molecules, 298.15 K, ±1.9 kJ/mol)

substituent	molecule	product	bond dissociation enthalpy (kJ/mol)
fluoro	CS(=O)(=O)CNC(=O)C(N)F	CS(=O)(=O)C[N]C(=O)C(N)F + [H]	460
amino	CS(=O)(=O)CNC(=O)C(N)N	CS(=O)(=O)C[N]C(=O)C(N)N + [H]	462
cyano	CS(=O)(=O)CNC(=O)C(N)C#N	CS(=O)(=O)C[N]C(=O)C(N)C#N + [H]	463
chloro	CS(=O)(=O)CNC(=O)C(N)Cl	CS(=O)(=O)C[N]C(=O)C(N)Cl + [H]	464
ethyl	CCC(N)C(=O)NCS(C)(=O)=O	CCC(N)C(=O)[N]CS(C)(=O)=O + [H]	464
methylthio	CSC(N)C(=O)NCS(C)(=O)=O	CSC(N)C(=O)[N]CS(C)(=O)=O + [H]	464
dimethylamino	CN(C)C(N)C(=O)NCS(C)(=O)=O	CN(C)C(N)C(=O)[N]CS(C)(=O)=O + [H]	465
vinyl	C=CC(N)C(=O)NCS(C)(=O)=O	C=CC(N)C(=O)[N]CS(C)(=O)=O + [H]	465
bromo	CS(=O)(=O)CNC(=O)C(N)Br	CS(=O)(=O)C[N]C(=O)C(N)Br + [H]	466
methylsulfonyl	CS(=O)(=O)CNC(=O)C(N)S(C)(=O)=O	CS(=O)(=O)C[N]C(=O)C(N)S(C)(=O)=O + [H]	467
tert-butyl	CC(C)(C)C(N)C(=O)NCS(C)(=O)=O	CC(C)(C)C(N)C(=O)[N]CS(C)(=O)=O + [H]	468
isopropyl	CC(C)C(N)C(=O)NCS(C)(=O)=O	CC(C)C(N)C(=O)[N]CS(C)(=O)=O + [H]	468
methoxy	COC(N)C(=O)NCS(C)(=O)=O	COC(N)C(=O)[N]CS(C)(=O)=O + [H]	468
hydroxymethyl	CS(=O)(=O)CNC(=O)C(N)CO	CS(=O)(=O)C[N]C(=O)C(N)CO + [H]	468
formyl	CS(=O)(=O)CNC(=O)C(N)C=O	CS(=O)(=O)C[N]C(=O)C(N)C=O + [H]	468
acetamido	CC(=O)NC(N)C(=O)NCS(C)(=O)=O	CC(=O)NC(N)C(=O)[N]CS(C)(=O)=O + [H]	469
cyclopropyl	CS(=O)(=O)CNC(=O)C(N)C1CC1	CS(=O)(=O)C[N]C(=O)C(N)C1CC1 + [H]	470
acetyl	CC(=O)C(N)C(=O)NCS(C)(=O)=O	CC(=O)C(N)C(=O)[N]CS(C)(=O)=O + [H]	470
mercapto	CS(=O)(=O)CNC(=O)C(N)S	CS(=O)(=O)C[N]C(=O)C(N)S + [H]	470
benzyl	CS(=O)(=O)CNC(=O)C(N)Cc1ccccc1	CS(=O)(=O)C[N]C(=O)C(N)Cc1ccccc1 + [H]	471
aminomethyl	CS(=O)(=O)CNC(=O)C(N)CN	CS(=O)(=O)C[N]C(=O)C(N)CN + [H]	471
H	CS(=O)(=O)CNC(=O)CN	CS(=O)(=O)C[N]C(=O)CN + [H]	471
methyl	CC(N)C(=O)NCS(C)(=O)=O	CC(N)C(=O)[N]CS(C)(=O)=O + [H]	472
trifluoromethyl	CS(=O)(=O)CNC(=O)C(N)C(F)(F)F	CS(=O)(=O)C[N]C(=O)C(N)C(F)(F)F + [H]	472
acetoxy	CC(=O)OC(N)C(=O)NCS(C)(=O)=O	CC(=O)OC(N)C(=O)[N]CS(C)(=O)=O + [H]	472
nitro	CS(=O)(=O)CNC(=O)C(N)[N+](=O)[O-]	CS(=O)(=O)C[N]C(=O)C(N)[N+](=O)[O-] + [H]	473
carbamoyl	CS(=O)(=O)CNC(=O)C(N)C(N)=O	CS(=O)(=O)C[N]C(=O)C(N)C(N)=O + [H]	473
ethynyl	C#CC(N)C(=O)NCS(C)(=O)=O	C#CC(N)C(=O)[N]CS(C)(=O)=O + [H]	473
allyl	C=CCC(N)C(=O)NCS(C)(=O)=O	C=CCC(N)C(=O)[N]CS(C)(=O)=O + [H]	475
methoxycarbonyl	COC(=O)C(N)C(=O)NCS(C)(=O)=O	COC(=O)C(N)C(=O)[N]CS(C)(=O)=O + [H]	476
hydroxy	CS(=O)(=O)CNC(=O)C(N)O	CS(=O)(=O)C[N]C(=O)C(N)O + [H]	476
carboxy	CS(=O)(=O)CNC(=O)C(N)C(=O)O	CS(=O)(=O)C[N]C(=O)C(N)C(=O)O + [H]	478
phenyl	CS(=O)(=O)CNC(=O)C(N)c1ccccc1	CS(=O)(=O)C[N]C(=O)C(N)c1ccccc1 + [H]	478

substituent	molecule	product	bond dissociation enthalpy (kJ/mol)
formyl	NC(CC=O)CCO	NC([CH]CO)CC=O + [H]	413
aminomethyl	NCCC(N)CCO	NCCC(N)[CH]CO + [H]	413
amino	NCC(N)CCO	NCC(N)[CH]CO + [H]	414
ethyl	CCCC(N)CCO	CCCC(N)[CH]CO + [H]	414
acetamido	CC(=O)NCC(N)CCO	CC(=O)NCC(N)[CH]CO + [H]	415
hydroxy	NC(CO)CCO	NC([CH]CO)CO + [H]	416
methoxy	COCC(N)CCO	COCC(N)[CH]CO + [H]	417
nitro	NC(CCO)C[N+](=O)[O-]	NC([CH]CO)C[N+](=O)[O-] + [H]	417
hydroxymethyl	NC(CCO)CCO	NC([CH]CO)CCO + [H]	418
acetyl	CC(=O)CC(N)CCO	CC(=O)CC(N)[CH]CO + [H]	418
tert-butyl	CC(C)(C)CC(N)CCO	CC(C)(C)CC(N)[CH]CO + [H]	418
carbamoyl	NC(=O)CC(N)CCO	NC(=O)CC(N)[CH]CO + [H]	419
phenyl	NC(CCO)Cc1ccccc1	NC([CH]CO)Cc1ccccc1 + [H]	419
isopropyl	CC(C)CC(N)CCO	CC(C)CC(N)[CH]CO + [H]	419
dimethylamino	CN(C)CC(N)CCO	CN(C)CC(N)[CH]CO + [H]	420
benzyl	NC(CCO)CCc1ccccc1	NC([CH]CO)CCc1ccccc1 + [H]	420
methylthio	CSCC(N)CCO	CSCC(N)[CH]CO + [H]	420
methylsulfonyl	CS(=O)(=O)CC(N)CCO	CS(=O)(=O)CC(N)[CH]CO + [H]	420
acetoxy	CC(=O)OCC(N)CCO	CC(=O)OCC(N)[CH]CO + [H]	421
cyclopropyl	NC(CCO)CC1CC1	NC([CH]CO)CC1CC1 + [H]	421
ethynyl	C#CCC(N)CCO	C#CCC(N)[CH]CO + [H]	421
carboxy	NC(CCO)CC(=O)O	NC([CH]CO)CC(=O)O + [H]	421
methyl	CCC(N)CCO	CCC(N)[CH]CO + [H]	422
trifluoromethyl	NC(CCO)CC(F)(F)F	NC([CH]CO)CC(F)(F)F + [H]	422
mercapto	NC(CS)CCO	NC([CH]CO)CS + [H]	422
vinyl	C=CCC(N)CCO	C=CCC(N)[CH]CO + [H]	423
H	CC(N)CCO	CC(N)[CH]CO + [H]	423
methoxycarbonyl	COC(=O)CC(N)CCO	COC(=O)CC(N)[CH]CO + [H]	423
fluoro	NC(CF)CCO	NC([CH]CO)CF + [H]	424
chloro	NC(CCl)CCO	NC([CH]CO)CCl + [H]	424
cyano	N#CCC(N)CCO	N#CCC(N)[CH]CO + [H]	424
bromo	NC(CBr)CCO	NC([CH]CO)CBr + [H]	428

substituent	molecule	product	bond dissociation enthalpy (kJ/mol)
4-nitrophenyl	NCOC(=S)Cc1ccc([N+](=O)[O-])cc1	NCOC(=S)[CH]c1ccc([N+](=O)[O-])cc1 + [H]	344
methylthio	CSCC(=S)OCN	CS[CH]C(=S)OCN + [H]	354
cyanomethyl	N#CCCC(=S)OCN	N#CC[CH]C(=S)OCN + [H]	371
benzyl	NCOC(=S)CCc1ccccc1	NCOC(=S)[CH]Cc1ccccc1 + [H]	375
trimethylsilyl	C[Si](C)(C)CC(=S)OCN	C[Si](C)(C)[CH]C(=S)OCN + [H]	382
H	CC(=S)OCN	[CH2]C(=S)OCN + [H]	383
methylsulfinyl	CS(=O)CC(=S)OCN	CS(=O)[CH]C(=S)OCN + [H]	390